Conformers, computed (isolated molecules, atoms numbered as in the SMILES, hydrogens last, machine-learned potential, ±0.4 kJ/mol)

COC(=O)CC(=O)Cc1ccccc1:

conformer,shape,relative energy (kJ/mol)
1,C1-O2-C3-O4 -3°; O2-C3-C5-C6 -86°; C3-C5-C6-O7 138°; C5-C6-C8-C9 87°; C6-C8-C9-C10 51°,0.0
2,C1-O2-C3-O4 0°; O2-C3-C5-C6 176°; C3-C5-C6-O7 126°; C5-C6-C8-C9 -43°; C6-C8-C9-C10 -71°,0.6
3,C1-O2-C3-O4 1°; O2-C3-C5-C6 116°; C3-C5-C6-O7 -113°; C5-C6-C8-C9 64°; C6-C8-C9-C10 -103°,1.2
4,C1-O2-C3-O4 -4°; O2-C3-C5-C6 -86°; C3-C5-C6-O7 8°; C5-C6-C8-C9 -55°; C6-C8-C9-C10 -68°,5.3

COC(=O)CC(=O)P(C)C:

conformer,shape,relative energy (kJ/mol)
1,C1-O2-C3-O4 2°; O2-C3-C5-C6 74°; C3-C5-C6-O7 -136°; C5-C6-P8-C9 55°,0.0
2,C1-O2-C3-O4 0°; O2-C3-C5-C6 172°; C3-C5-C6-O7 -89°; C5-C6-P8-C9 -153°,1.8
3,C1-O2-C3-O4 -4°; O2-C3-C5-C6 -80°; C3-C5-C6-O7 -7°; C5-C6-P8-C9 52°,2.5
4,C1-O2-C3-O4 -4°; O2-C3-C5-C6 -86°; C3-C5-C6-O7 8°; C5-C6-P8-C9 -154°,3.1

COC(=O)CC1CCC1:

conformer,shape,relative energy (kJ/mol)
1,C1-O2-C3-O4 0°; O2-C3-C5-C6 -177°; C3-C5-C6-C7 174°,0.0
2,C1-O2-C3-O4 -1°; O2-C3-C5-C6 -72°; C3-C5-C6-C7 -167°,1.8
3,C1-O2-C3-O4 0°; O2-C3-C5-C6 -176°; C3-C5-C6-C7 172°,3.1
4,C1-O2-C3-O4 -1°; O2-C3-C5-C6 -99°; C3-C5-C6-C7 -56°,3.3
5,C1-O2-C3-O4 0°; O2-C3-C5-C6 -179°; C3-C5-C6-C7 -55°,4.7

COC(=O)C[SiH3]:

conformer,shape,relative energy (kJ/mol)
1,C1-O2-C3-O4 1°; O2-C3-C5-Si6 93°,0.0
2,C1-O2-C3-O4 0°; O2-C3-C5-Si6 180°,3.9
3,C1-O2-C3-O4 178°; O2-C3-C5-Si6 -92°,32.3
4,C1-O2-C3-O4 180°; O2-C3-C5-Si6 -180°,32.8

14
COC(=O)C[SiH3] conformer 1, 0.0 kJ/mol
C -1.6777 -1.4480 1.1174
O -1.2084 -0.2741 0.4460
C -0.2610 -0.5074 -0.4806
O 0.1465 -1.6102 -0.7461
C 0.2375 0.7659 -1.0832
Si 1.7510 1.4086 -0.1639
H -0.8549 -1.9480 1.6211
H -2.1291 -2.1353 0.4073
H -2.4112 -1.0986 1.8345
H 0.5208 0.5716 -2.1160
H -0.5391 1.5280 -1.0530
H 2.8726 0.4685 -0.3263
H 2.1193 2.7214 -0.7252
H 1.4337 1.5576 1.2680

14
COC(=O)C[SiH3] conformer 2, 3.9 kJ/mol
C -2.6188 -0.3256 0.4276
O -1.4212 0.4447 0.5843
C -0.3334 -0.1009 0.0196
O -0.3547 -1.1531 -0.5722
C 0.8917 0.7444 0.2124
Si 2.4008 -0.0419 -0.5850
H -2.8518 -0.4499 -0.6265
H -3.3954 0.2396 0.9290
H -2.4995 -1.3051 0.8827
H 0.7003 1.7367 -0.1998
H 1.0479 0.8941 1.2823
H 2.2047 -0.1782 -2.0374
H 3.5528 0.8497 -0.3386
H 2.6766 -1.3544 0.0215

14
COC(=O)C[SiH3] conformer 3, 32.3 kJ/mol
C 1.4117 0.8207 1.1466
O 1.2445 1.2613 -0.1972
C 0.0838 1.0358 -0.8544
O -0.0345 1.4575 -1.9724
C -0.9838 0.2217 -0.1785
Si -0.8339 -1.6083 -0.6075
H 2.4335 1.0725 1.4082
H 0.7320 1.3416 1.8193
H 1.2751 -0.2557 1.2358
H -1.9370 0.5646 -0.5764
H -0.9964 0.3385 0.9028
H -0.9542 -1.7857 -2.0623
H 0.4703 -2.1262 -0.1497
H -1.9110 -2.3384 0.0856

14
COC(=O)C[SiH3] conformer 4, 32.8 kJ/mol
C 0.1853 -2.1131 -0.9952
O 0.1428 -1.8492 0.4041
C 0.0322 -0.5790 0.8440
O -0.0028 -0.3816 2.0307
C -0.0435 0.5399 -0.1630
Si -0.1847 2.1883 0.7354
H -0.7251 -1.7801 -1.4903
H 1.0504 -1.6454 -1.4612
H 0.2685 -3.1904 -1.0838
H 0.8394 0.5278 -0.8055
H -0.8984 0.3899 -0.8259
H -1.4207 2.2350 1.5309
H -0.2420 3.2433 -0.2991
H 0.9984 2.4144 1.5789

COCC(=O)C(=O)O:

conformer,shape,relative energy (kJ/mol)
1,C1-O2-C3-C4 77°; O2-C3-C4-O5 -2°; C3-C4-C6-O7 1°; C4-C6-O8-H14 0°; hydrogen bond O8-H···O5 2.04 Å,0.0
2,C1-O2-C3-C4 -124°; O2-C3-C4-O5 -113°; C3-C4-C6-O7 13°; C4-C6-O8-H14 -2°; hydrogen bond O8-H···O5 2.05 Å,8.1
3,C1-O2-C3-C4 76°; O2-C3-C4-O5 -3°; C3-C4-C6-O7 3°; C4-C6-O8-H14 180°,10.3
4,C1-O2-C3-C4 -180°; O2-C3-C4-O5 0°; C3-C4-C6-O7 0°; C4-C6-O8-H14 -180°,14.1

14
COCC(=O)C(=O)O conformer 1, 0.0 kJ/mol
C 1.7637 -0.8552 -1.1393
O 0.8646 0.1747 -1.5112
C -0.3686 0.0681 -0.8781
C -0.3494 0.5374 0.5553
O 0.6266 0.9359 1.1468
C -1.6953 0.5030 1.2940
O -2.7045 0.1120 0.7787
O -1.6133 0.9472 2.5448
H 1.3445 -1.8353 -1.3829
H 2.0016 -0.8134 -0.0760
H 2.6707 -0.7004 -1.7142
H -1.0891 0.6867 -1.4152
H -0.7665 -0.9547 -0.8925
H -0.6849 1.1939 2.6899

14
COCC(=O)C(=O)O conformer 2, 8.1 kJ/mol
C -1.8173 -0.7345 -0.8244
O -1.3032 0.0022 0.2752
C -0.3998 1.0198 -0.0933
C 0.8699 0.7468 0.6715
O 1.3107 1.4468 1.5537
C 1.6189 -0.5460 0.3155
O 1.3694 -1.1945 -0.6613
O 2.5923 -0.8363 1.1741
H -2.4927 -1.4754 -0.4088
H -2.3719 -0.0795 -1.5000
H -1.0129 -1.2322 -1.3656
H -0.7836 1.9970 0.1979
H -0.1889 1.0065 -1.1646
H 2.6091 -0.1209 1.8300

14
COCC(=O)C(=O)O conformer 3, 10.3 kJ/mol
C 2.0045 -0.8024 -0.9599
O 1.7974 0.3113 -0.1095
C 0.4842 0.7688 -0.1305
C -0.4658 -0.1068 0.6628
O -0.1570 -1.1246 1.2219
C -1.9065 0.4195 0.7026
O -2.2475 1.4054 0.1020
O -2.7067 -0.3275 1.4613
H 3.0619 -1.0406 -0.9111
H 1.7387 -0.5503 -1.9907
H 1.4259 -1.6664 -0.6337
H 0.0901 0.8638 -1.1504
H 0.4620 1.7680 0.3061
H -3.5812 0.0817 1.4291

14
COCC(=O)C(=O)O conformer 4, 14.1 kJ/mol
C 0.2233 1.7379 1.9528
O 0.8391 0.9478 0.9587
C -0.1013 0.2088 0.2486
C 0.5996 -0.6212 -0.7967
O 1.7839 -0.6375 -0.9878
C -0.3599 -1.4785 -1.6323
O -1.5507 -1.4746 -1.4524
O 0.2697 -2.2051 -2.5533
H -0.3090 1.1155 2.6777
H -0.4831 2.4468 1.5115
H 1.0124 2.2841 2.4589
H -0.6764 -0.4669 0.8957
H -0.8371 0.8478 -0.2581
H -0.4105 -2.7049 -3.0235

COCC(=O)CC1CCC1:

conformer,shape,relative energy (kJ/mol)
1,C1-O2-C3-C4 -178°; O2-C3-C4-O5 -170°; C3-C4-C6-C7 174°; C4-C6-C7-C8 -71°,0.0
2,C1-O2-C3-C4 73°; O2-C3-C4-O5 -146°; C3-C4-C6-C7 -170°; C4-C6-C7-C8 175°,2.4
3,C1-O2-C3-C4 -175°; O2-C3-C4-O5 -158°; C3-C4-C6-C7 80°; C4-C6-C7-C8 -72°,2.7
4,C1-O2-C3-C4 -73°; O2-C3-C4-O5 -2°; C3-C4-C6-C7 168°; C4-C6-C7-C8 -176°,4.4
5,C1-O2-C3-C4 75°; O2-C3-C4-O5 -3°; C3-C4-C6-C7 176°; C4-C6-C7-C8 -70°,4.4